# Isomers of C10H17O2P (computed, gas phase, 298.15 K, ±1 kJ/mol)

| isomer | relative enthalpy (kJ/mol) |
| --- | --- |
| C=CO[C@H](/C=C\CC(C)=O)P(C)C | 2 |
| C=CO[C@H](/C=C/CC(C)=O)P(C)C | 0 |